**Enthalpies of isomers, computed (gas phase, 298.15 K)**

**C13H16F2N2O4 (±1.3 kJ/mol)**

isomer: ΔH relative to the lowest isomer listed (kJ/mol)
- O/N=C/c1[nH]cc(C(F)F)c1CO[C@H]1C[C@@H]2OCC[C@H]2O1: 78.8
- O/N=C/c1[nH]cc(C(F)F)c1CO[C@H]1C[C@H]2OCC[C@@H]2O1: 78.7
- O/N=C\c1[nH]cc(C(F)F)c1CO[C@H]1C[C@H]2OCC[C@H]2O1: 1.4
- O/N=C/c1[nH]cc(C(F)F)c1CO[C@H]1C[C@@H]2OCC[C@@H]2O1: 0.0

**C9H8BrNO2S (±3 kJ/mol)**

- C#CCNS(=O)(=O)c1cccc(Br)c1: 208.0
- C#Cc1cccc(S(=O)(=O)NCBr)c1: 182.1
- CS(=O)(=O)c1ccc2c(Br)c[nH]c2c1: 9.8
- CS(=O)(=O)c1cc2cccc(Br)c2[nH]1: 7.5
- CS(=O)(=O)c1c[nH]c2cc(Br)ccc12: 1.8
- CS(=O)(=O)c1cccc2cc(Br)[nH]c12: 0.0

**C12H11NS (±3 kJ/mol)**

- CSc1cnccc1-c1ccccc1: 22.5
- Sc1cnccc1Cc1ccccc1: 12.8
- Sc1ccncc1Cc1ccccc1: 10.7
- Sc1cccc(Cc2ccccc2)n1: 0.0

**C13H17N4O2P (±4 kJ/mol)**

- COc1cnccc1[C@H](O)c1nnc(P(C)C)nc1C: 56.9
- CP(C)c1[nH]c(N)cc1NC(=O)c1cccc(NO)c1: 0.0

**C5H8F2N2O (±0.8 kJ/mol)**

- CC(=O)N/C=N\CC(F)F: 11.9
- CC(=O)N/C=N/CC(F)F: 0.0

**C10H11F3O (±3 kJ/mol)**

- C=C(C)[C@@H]1C=C[C@H](OC(F)(F)F)C=C1: 142.6
- COc1ccc(C[C@H](F)C(F)F)cc1: 87.5
- C[C@H](COC(F)(F)F)c1ccccc1: 0.0

**C9H12O4 (±1 kJ/mol)**

- CC(=O)CC(=O)/C=C\COC(C)=O: 7.5
- CC(=O)CC(=O)/C=C/COC(C)=O: 0.0

**C7H5F3O4S (±3 kJ/mol)**

- CS(=O)(=O)c1cc(C(F)(F)F)c(C=O)o1: 149.8
- O=S(=O)(O)Oc1ccc(C(F)(F)F)cc1: 0.0